Calculated electron affinities of radicals (gas phase, 298.15 K, from a machine-learned potential, ±0.6 kcal/mol):

| radical | anion | electron affinity (kcal/mol) |
| --- | --- | --- |
| CSc1cccc2ccc([O])cc12 | CSc1cccc2ccc([O-])cc12 | 59.2 |
| [CH2]C(=O)Oc1ccc2cccc(SC)c2c1 | [CH2-]C(=O)Oc1ccc2cccc(SC)c2c1 | 55.0 |
| Cc1ccc2cccc(C[O])c2c1 | Cc1ccc2cccc(C[O-])c2c1 | 51.2 |
| Cc1ccc2cccc([NH])c2c1 | Cc1ccc2cccc([NH-])c2c1 | 40.1 |
| Cc1ccc2cccc([O])c2c1 | Cc1ccc2cccc([O-])c2c1 | 51.7 |